# Conformers (calculated, gas phase, atoms numbered as in the SMILES, hydrogens last, machine-learned potential, ±0.1 kcal/mol)

## C/C(=C/CC(=O)O)C(F)(F)F

conformer	shape	relative energy (kcal/mol)
1	C2-C3-C4-C5 -152°; C3-C4-C5-O6 -11°; C4-C5-O7-H18 179°; C1-C2-C8-F9 -108°	0.00
2	C2-C3-C4-C5 -122°; C3-C4-C5-O6 139°; C4-C5-O7-H18 -178°; C1-C2-C8-F9 -122°	1.24
3	C2-C3-C4-C5 -117°; C3-C4-C5-O6 142°; C4-C5-O7-H18 -178°; C1-C2-C8-F9 -5°	1.26
4	C2-C3-C4-C5 111°; C3-C4-C5-O6 108°; C4-C5-O7-H18 -1°; C1-C2-C8-F9 123°	3.89

## C/C(=C\CC(=O)O)C(F)(F)F

conformer	shape	relative energy (kcal/mol)
1	C2-C3-C4-C5 -157°; C3-C4-C5-O6 -7°; C4-C5-O7-H18 179°; C1-C2-C8-F9 -59°	0.00
2	C2-C3-C4-C5 -149°; C3-C4-C5-O6 -7°; C4-C5-O7-H18 179°; C1-C2-C8-F9 -178°	0.02
3	C2-C3-C4-C5 92°; C3-C4-C5-O6 -111°; C4-C5-O7-H18 -178°; C1-C2-C8-F9 -61°	0.32
4	C2-C3-C4-C5 -96°; C3-C4-C5-O6 -157°; C4-C5-O7-H18 -5°; C1-C2-C8-F9 -179°	4.47
5	C2-C3-C4-C5 -67°; C3-C4-C5-O6 167°; C4-C5-O7-H18 4°; C1-C2-C8-F9 -58°	4.66

## C[Si](C)(C)CSC(=O)C[N+](=O)[O-]

conformer	shape	relative energy (kcal/mol)
1	C1-Si2-C5-S6 -64°; Si2-C5-S6-C7 -90°; C5-S6-C7-O8 -2°; S6-C7-C9-N10 -121°; C7-C9-N10-O11 -131°	0.00
2	C1-Si2-C5-S6 178°; Si2-C5-S6-C7 -92°; C5-S6-C7-O8 0°; S6-C7-C9-N10 -142°; C7-C9-N10-O11 65°	0.11
3	C1-Si2-C5-S6 -176°; Si2-C5-S6-C7 90°; C5-S6-C7-O8 6°; S6-C7-C9-N10 -162°; C7-C9-N10-O11 -100°	0.38
4	C1-Si2-C5-S6 -178°; Si2-C5-S6-C7 92°; C5-S6-C7-O8 5°; S6-C7-C9-N10 -153°; C7-C9-N10-O11 74°	0.42
5	C1-Si2-C5-S6 63°; Si2-C5-S6-C7 -171°; C5-S6-C7-O8 3°; S6-C7-C9-N10 -165°; C7-C9-N10-O11 -98°	0.70

## CN(C)C[C@H](O)c1ccc([N+](=O)[O-])cc1

conformer	shape	relative energy (kcal/mol)
1	C1-N2-C4-C5 -76°; N2-C4-C5-O6 -49°; C4-C5-O6-H25 31°; C4-C5-C7-C8 99°; C9-C10-N11-O12 -1°; hydrogen bond O6-H···N2 2.11 Å	0.00
2	C1-N2-C4-C5 87°; N2-C4-C5-O6 45°; C4-C5-O6-H25 -31°; C4-C5-C7-C8 -61°; C9-C10-N11-O12 1°; hydrogen bond O6-H···N2 2.06 Å	1.64